Effects of one substituent, computed (isolated molecules, 298.15 K, from a machine-learned potential, ±2 kJ/mol)

Bond dissociation enthalpy:

substituent      molecule                          product                                   bond dissociation enthalpy (kJ/mol)
dimethylamino    CN(C)c1cccc(C(=O)OCC=O)c1         CN(C)c1c[c]cc(C(=O)OCC=O)c1 + [H]         471
tert-butyl       CC(C)(C)c1cccc(C(=O)OCC=O)c1      CC(C)(C)c1c[c]cc(C(=O)OCC=O)c1 + [H]      472
isopropyl        CC(C)c1cccc(C(=O)OCC=O)c1         CC(C)c1c[c]cc(C(=O)OCC=O)c1 + [H]         472
cyclopropyl      O=CCOC(=O)c1cccc(C2CC2)c1         O=CCOC(=O)c1c[c]cc(C2CC2)c1 + [H]         472
aminomethyl      NCc1cccc(C(=O)OCC=O)c1            NCc1c[c]cc(C(=O)OCC=O)c1 + [H]            472
hydroxymethyl    O=CCOC(=O)c1cccc(CO)c1            O=CCOC(=O)c1c[c]cc(CO)c1 + [H]            472
amino            Nc1cccc(C(=O)OCC=O)c1             Nc1c[c]cc(C(=O)OCC=O)c1 + [H]             472
acetamido        CC(=O)Nc1cccc(C(=O)OCC=O)c1       CC(=O)Nc1c[c]cc(C(=O)OCC=O)c1 + [H]       472
ethyl            CCc1cccc(C(=O)OCC=O)c1            CCc1c[c]cc(C(=O)OCC=O)c1 + [H]            472
methylthio       CSc1cccc(C(=O)OCC=O)c1            CSc1c[c]cc(C(=O)OCC=O)c1 + [H]            473
vinyl            C=Cc1cccc(C(=O)OCC=O)c1           C=Cc1c[c]cc(C(=O)OCC=O)c1 + [H]           473
methoxy          COc1cccc(C(=O)OCC=O)c1            COc1c[c]cc(C(=O)OCC=O)c1 + [H]            473
methyl           Cc1cccc(C(=O)OCC=O)c1             Cc1c[c]cc(C(=O)OCC=O)c1 + [H]             473
phenyl           O=CCOC(=O)c1cccc(-c2ccccc2)c1     O=CCOC(=O)c1c[c]cc(-c2ccccc2)c1 + [H]     473
mercapto         O=CCOC(=O)c1cccc(S)c1             O=CCOC(=O)c1c[c]cc(S)c1 + [H]             473
hydroxy          O=CCOC(=O)c1cccc(O)c1             O=CCOC(=O)c1c[c]cc(O)c1 + [H]             473
acetyl           CC(=O)c1cccc(C(=O)OCC=O)c1        CC(=O)c1c[c]cc(C(=O)OCC=O)c1 + [H]        473
H                O=CCOC(=O)c1ccccc1                O=CCOC(=O)c1c[c]ccc1 + [H]                473
bromo            O=CCOC(=O)c1cccc(Br)c1            O=CCOC(=O)c1c[c]cc(Br)c1 + [H]            474
formyl           O=CCOC(=O)c1cccc(C=O)c1           O=CCOC(=O)c1c[c]cc(C=O)c1 + [H]           474
carbamoyl        NC(=O)c1cccc(C(=O)OCC=O)c1        NC(=O)c1c[c]cc(C(=O)OCC=O)c1 + [H]        474
acetoxy          CC(=O)Oc1cccc(C(=O)OCC=O)c1       CC(=O)Oc1c[c]cc(C(=O)OCC=O)c1 + [H]       474
chloro           O=CCOC(=O)c1cccc(Cl)c1            O=CCOC(=O)c1c[c]cc(Cl)c1 + [H]            474
ethynyl          C#Cc1cccc(C(=O)OCC=O)c1           C#Cc1c[c]cc(C(=O)OCC=O)c1 + [H]           474
methoxycarbonyl  COC(=O)c1cccc(C(=O)OCC=O)c1       COC(=O)c1c[c]cc(C(=O)OCC=O)c1 + [H]       474
fluoro           O=CCOC(=O)c1cccc(F)c1             O=CCOC(=O)c1c[c]cc(F)c1 + [H]             474
carboxy          O=CCOC(=O)c1cccc(C(=O)O)c1        O=CCOC(=O)c1c[c]cc(C(=O)O)c1 + [H]        475
methylsulfonyl   CS(=O)(=O)c1cccc(C(=O)OCC=O)c1    CS(=O)(=O)c1c[c]cc(C(=O)OCC=O)c1 + [H]    475
trifluoromethyl  O=CCOC(=O)c1cccc(C(F)(F)F)c1      O=CCOC(=O)c1c[c]cc(C(F)(F)F)c1 + [H]      476
cyano            N#Cc1cccc(C(=O)OCC=O)c1           N#Cc1c[c]cc(C(=O)OCC=O)c1 + [H]           476
nitro            O=CCOC(=O)c1cccc([N+](=O)[O-])c1  O=CCOC(=O)c1c[c]cc([N+](=O)[O-])c1 + [H]  476

substituent      molecule                 product                           bond dissociation enthalpy (kJ/mol)
phenyl           NN1CCN(c2ccccc2)CC1      NN1C[CH]N(c2ccccc2)CC1 + [H]      374
vinyl            C=CN1CCN(N)CC1           C=CN1[CH]CN(N)CC1 + [H]           385
isopropyl        CC(C)N1CCN(N)CC1         CC(C)N1[CH]CN(N)CC1 + [H]         386
aminomethyl      NCN1CCN(N)CC1            NCN1[CH]CN(N)CC1 + [H]            386
tert-butyl       CC(C)(C)N1CCN(N)CC1      CC(C)(C)N1[CH]CN(N)CC1 + [H]      386
methylthio       CSN1CCN(N)CC1            CSN1[CH]CN(N)CC1 + [H]            387
H                NN1CCNCC1                NN1C[CH]NCC1 + [H]                388
ethyl            CCN1CCN(N)CC1            CCN1[CH]CN(N)CC1 + [H]            389
dimethylamino    CN(C)N1CCN(N)CC1         CN(C)N1[CH]CN(N)CC1 + [H]         389
hydroxymethyl    NN1CCN(CO)CC1            NN1C[CH]N(CO)CC1 + [H]            390
methyl           CN1CCN(N)CC1             CN1[CH]CN(N)CC1 + [H]             390
cyclopropyl      NN1CCN(C2CC2)CC1         NN1C[CH]N(C2CC2)CC1 + [H]         390
benzyl           NN1CCN(Cc2ccccc2)CC1     NN1C[CH]N(Cc2ccccc2)CC1 + [H]     391
amino            NN1CCN(N)CC1             NN1[CH]CN(N)CC1 + [H]             394
nitro            NN1CCN([N+](=O)[O-])CC1  NN1C[CH]N([N+](=O)[O-])CC1 + [H]  394
ethynyl          C#CN1CCN(N)CC1           C#CN1[CH]CN(N)CC1 + [H]           394
methoxycarbonyl  COC(=O)N1CCN(N)CC1       COC(=O)N1[CH]CN(N)CC1 + [H]       395
carbamoyl        NC(=O)N1CCN(N)CC1        NC(=O)N1[CH]CN(N)CC1 + [H]        396
acetyl           CC(=O)N1CCN(N)CC1        CC(=O)N1[CH]CN(N)CC1 + [H]        397
mercapto         NN1CCN(S)CC1             NN1C[CH]N(S)CC1 + [H]             397
formyl           NN1CCN(C=O)CC1           NN1C[CH]N(C=O)CC1 + [H]           397
acetamido        CC(=O)NN1CCN(N)CC1       CC(=O)NN1[CH]CN(N)CC1 + [H]       398
cyano            N#CN1CCN(N)CC1           N#CN1[CH]CN(N)CC1 + [H]           400
methylsulfonyl   CS(=O)(=O)N1CCN(N)CC1    CS(=O)(=O)N1[CH]CN(N)CC1 + [H]    400
hydroxy          NN1CCN(O)CC1             NN1C[CH]N(O)CC1 + [H]             402
methoxy          CON1CCN(N)CC1            CON1[CH]CN(N)CC1 + [H]            402
trifluoromethyl  NN1CCN(C(F)(F)F)CC1      NN1C[CH]N(C(F)(F)F)CC1 + [H]      404
carboxy          NN1CCN(C(=O)O)CC1        NN1C[CH]N(C(=O)O)CC1 + [H]        406
acetoxy          CC(=O)ON1CCN(N)CC1       CC(=O)ON1[CH]CN(N)CC1 + [H]       406

Deprotonation enthalpy:

substituent      molecule                            product                                 deprotonation enthalpy (kJ/mol)
nitro            NC(=O)CC(=O)c1cccc([N+](=O)[O-])c1  NC(=O)[CH-]C(=O)c1cccc([N+](=O)[O-])c1  1371
cyano            N#Cc1cccc(C(=O)CC(N)=O)c1           N#Cc1cccc(C(=O)[CH-]C(N)=O)c1           1372
methylsulfonyl   CS(=O)(=O)c1cccc(C(=O)CC(N)=O)c1    CS(=O)(=O)c1cccc(C(=O)[CH-]C(N)=O)c1    1376
formyl           NC(=O)CC(=O)c1cccc(C=O)c1           NC(=O)[CH-]C(=O)c1cccc(C=O)c1           1382
trifluoromethyl  NC(=O)CC(=O)c1cccc(C(F)(F)F)c1      NC(=O)[CH-]C(=O)c1cccc(C(F)(F)F)c1      1382
carboxy          NC(=O)CC(=O)c1cccc(C(=O)O)c1        NC(=O)[CH-]C(=O)c1cccc(C(=O)O)c1        1389
bromo            NC(=O)CC(=O)c1cccc(Br)c1            NC(=O)[CH-]C(=O)c1cccc(Br)c1            1389
acetyl           CC(=O)c1cccc(C(=O)CC(N)=O)c1        CC(=O)c1cccc(C(=O)[CH-]C(N)=O)c1        1390
chloro           NC(=O)CC(=O)c1cccc(Cl)c1            NC(=O)[CH-]C(=O)c1cccc(Cl)c1            1390
carbamoyl        NC(=O)CC(=O)c1cccc(C(N)=O)c1        NC(=O)[CH-]C(=O)c1cccc(C(N)=O)c1        1390
methoxycarbonyl  COC(=O)c1cccc(C(=O)CC(N)=O)c1       COC(=O)c1cccc(C(=O)[CH-]C(N)=O)c1       1393
fluoro           NC(=O)CC(=O)c1cccc(F)c1             NC(=O)[CH-]C(=O)c1cccc(F)c1             1394
mercapto         NC(=O)CC(=O)c1cccc(S)c1             NC(=O)[CH-]C(=O)c1cccc(S)c1             1396
ethynyl          C#Cc1cccc(C(=O)CC(N)=O)c1           C#Cc1cccc(C(=O)[CH-]C(N)=O)c1           1396
acetamido        CC(=O)Nc1cccc(C(=O)CC(N)=O)c1       CC(=O)Nc1cccc(C(=O)[CH-]C(N)=O)c1       1397
hydroxymethyl    NC(=O)CC(=O)c1cccc(CO)c1            NC(=O)[CH-]C(=O)c1cccc(CO)c1            1398
acetoxy          CC(=O)Oc1cccc(C(=O)CC(N)=O)c1       CC(=O)Oc1cccc(C(=O)[CH-]C(N)=O)c1       1398
hydroxy          NC(=O)CC(=O)c1cccc(O)c1             NC(=O)[CH-]C(=O)c1cccc(O)c1             1401
methylthio       CSc1cccc(C(=O)CC(N)=O)c1            CSc1cccc(C(=O)[CH-]C(N)=O)c1            1402
aminomethyl      NCc1cccc(C(=O)CC(N)=O)c1            NCc1cccc(C(=O)[CH-]C(N)=O)c1            1404
phenyl           NC(=O)CC(=O)c1cccc(-c2ccccc2)c1     NC(=O)[CH-]C(=O)c1cccc(-c2ccccc2)c1     1404
vinyl            C=Cc1cccc(C(=O)CC(N)=O)c1           C=Cc1cccc(C(=O)[CH-]C(N)=O)c1           1405
methoxy          COc1cccc(C(=O)CC(N)=O)c1            COc1cccc(C(=O)[CH-]C(N)=O)c1            1407
H                NC(=O)CC(=O)c1ccccc1                NC(=O)[CH-]C(=O)c1ccccc1                1408
cyclopropyl      NC(=O)CC(=O)c1cccc(C2CC2)c1         NC(=O)[CH-]C(=O)c1cccc(C2CC2)c1         1410
isopropyl        CC(C)c1cccc(C(=O)CC(N)=O)c1         CC(C)c1cccc(C(=O)[CH-]C(N)=O)c1         1410
ethyl            CCc1cccc(C(=O)CC(N)=O)c1            CCc1cccc(C(=O)[CH-]C(N)=O)c1            1410
methyl           Cc1cccc(C(=O)CC(N)=O)c1             Cc1cccc(C(=O)[CH-]C(N)=O)c1             1411
tert-butyl       CC(C)(C)c1cccc(C(=O)CC(N)=O)c1      CC(C)(C)c1cccc(C(=O)[CH-]C(N)=O)c1      1412
amino            NC(=O)CC(=O)c1cccc(N)c1             NC(=O)[CH-]C(=O)c1cccc(N)c1             1413
dimethylamino    CN(C)c1cccc(C(=O)CC(N)=O)c1         CN(C)c1cccc(C(=O)[CH-]C(N)=O)c1         1417